# Calculated reaction energies (gas phase, 298.15 K, ±0.03 eV)

reaction	reaction enthalpy (eV)	ΔG (eV)
C#CC + CNC(=O)OCN(C)C → C#CCNC(=O)OCN(C)C + C	-0.034	0.067
C=CCNC(=O)OCO → C#CCNC(=O)OCO + [H][H]	1.859	1.465